**Computed bonds broken and formed (isolated molecules, 298.15 K, bond dissociation enthalpies in kJ/mol, ±1.9 kJ/mol)**

CC1CCN(Br)C1 + C -> CC1CCN(C)C1 + Br
Broken: N-Br in CC1CCN(Br)C1 189, C-H in C 438
Formed: N-C in CC1CCN(C)C1 323, Br-H in Br 365
ΔH = 627 - 688 = -61 kJ/mol

CC1CCN(C(N)=O)C1 + O -> CC1CCN(C(=O)O)C1 + N
Broken: C-N in CC1CCN(C(N)=O)C1 403, O-H in O 496
Formed: C-O in CC1CCN(C(=O)O)C1 455, N-H in N 449
ΔH = 899 - 904 = -5 kJ/mol

CC1CCNC1 + S -> CS + C1CCNC1
Broken: C-C in CC1CCNC1 363, S-H in S 380
Formed: C-S in CS 311, C-H in C1CCNC1 407
ΔH = 743 - 718 = 25 kJ/mol